**Geometry (computed, isolated molecules, Å, at the energy minimum)**

CC(=O)OCC(=O)c1ccccc1, C10H10O3:

Rotational constants (GHz): 2.475, 0.381, 0.357

23
CC(=O)OCC(=O)c1ccccc1 C10H10O3
H 0.707 -4.696 -1.727
C -0.399 3.585 1.662
C -1.259 3.312 0.601
O 0.308 -2.565 -0.340
H 1.110 0.572 1.945
H -0.389 4.568 2.112
H 0.865 -3.854 -3.292
C -1.271 2.052 0.024
O -1.253 -0.539 -1.036
C 0.442 1.332 1.563
H -0.681 -3.856 -2.409
H -1.917 4.083 0.228
O 1.457 -1.678 -2.057
C 0.403 -3.831 -2.312
H -1.929 1.817 -0.799
C 0.501 -1.347 0.350
H 1.523 -0.990 0.230
C -0.471 -0.286 -0.149
C -0.419 1.054 0.501
C 0.795 -2.573 -1.604
H 0.310 -1.561 1.400
C 0.450 2.595 2.143
H 1.117 2.805 2.967

COCC(=O)OC(=O)COC(F)(F)F, C6H7F3O5:

Rotational constants (GHz): 1.336, 0.406, 0.352

21
COCC(=O)OC(=O)COC(F)(F)F C6H7F3O5
C 0.127 -1.725 1.066
H 1.776 1.732 -0.794
H 0.629 3.023 -1.215
O -3.250 1.326 1.349
C 1.932 -2.234 -0.317
H 0.429 1.389 -1.904
H -1.633 2.877 0.118
O -0.026 1.563 0.106
C -1.390 1.831 -0.078
C -0.925 -0.918 0.348
O -1.620 -0.196 1.280
C 0.739 1.954 -1.021
H -1.715 1.574 -1.091
O -1.172 -0.931 -0.817
O 0.758 -2.643 0.191
F 2.332 -3.124 -1.199
F 1.850 -1.041 -0.912
H 0.838 -1.036 1.522
H -0.346 -2.302 1.855
F 2.873 -2.119 0.628
C -2.207 0.998 0.885

Cc1c(O)nnn1COB(O[Si](C)(C)C)c1nnn[nH]1, C8H16BN7O3Si:

Rotational constants (GHz): 0.393, 0.231, 0.171

36
Cc1c(O)nnn1COB(O[Si](C)(C)C)c1nnn[nH]1 C8H16BN7O3Si
O 0.274 4.219 2.495
H -3.827 -0.660 -0.581
H -2.781 0.488 -3.354
H -1.696 -3.360 -1.685
O -0.072 -0.768 -1.086
N -0.292 -4.161 1.756
H 2.599 1.084 2.668
H -2.606 0.326 0.223
H -1.561 1.412 -2.463
C 1.565 2.467 1.408
H 2.149 -2.372 2.143
C 0.479 -2.386 0.824
H 3.152 1.004 -0.326
N 1.356 1.889 0.191
H -0.509 4.720 2.246
N 1.290 -2.783 1.822
N -0.521 -3.250 0.777
N 0.277 2.395 -0.424
B 0.711 -1.126 -0.079
H -1.111 -2.739 -3.238
N -0.223 3.309 0.368
N 0.800 -3.888 2.391
H -2.832 -2.690 -2.862
C 2.086 0.809 -0.412
H -2.664 -1.427 0.503
O 1.836 -0.409 0.260
C 0.535 3.369 1.482
H 1.774 0.766 -1.451
C -1.778 0.449 -2.927
C -2.789 -0.643 -0.245
H 2.608 2.764 3.212
H -1.072 0.299 -3.744
C 2.668 2.120 2.339
Si -1.637 -0.906 -1.672
H 3.644 2.266 1.876
C -1.833 -2.583 -2.435